Computed bonds broken and formed (gas phase, 298.15 K, bond dissociation enthalpies in kJ/mol, from a machine-learned potential, ±2 kJ/mol)

C=CCCCC(Br)Br + hydrogen sulfide (S) → C=CCCS + CC(Br)Br: ΔH 17.0 kJ/mol
  broken: C-C in C=CCCCC(Br)Br 374.5, S-H in hydrogen sulfide (S) 380.5
  formed: C-S in C=CCCS 315.4, C-H in CC(Br)Br 422.6